Calculated reaction energies (isolated molecules, 298.15 K, ±3 kJ/mol):

reaction	reaction enthalpy (kJ/mol)
NC(C(=O)NCS)[N+](=O)[O-] + chlorine, ClCl -> NC(C(=O)NC(S)Cl)[N+](=O)[O-] + hydrogen chloride, Cl	-106
NC(C(=O)NCS)[N+](=O)[O-] + methane, C -> CC(=O)NCS + NC[N+](=O)[O-]	12
NC(C(=O)NCS)[N+](=O)[O-] + 3 hydrogen, [H][H] -> NC(N)C(=O)NCS + 2 water, O	-456
NC(C(=O)NCS)[N+](=O)[O-] + water, O -> NC(C(=O)O)[N+](=O)[O-] + NCS	34
NC(C(=O)NCS)[N+](=O)[O-] + chlorine, ClCl -> NC(Cl)(C(=O)NCS)[N+](=O)[O-] + hydrogen chloride, Cl	-110
NC(C(=O)NCS)[N+](=O)[O-] + methane, C -> CC(N)[N+](=O)[O-] + O=CNCS	14
CC(=O)OC1CC(CN)C(=O)O1 + water, O -> acetic acid, CC(=O)O + NCC1CC(O)OC1=O	-11
CC(=O)OC1CC(CN)C(=O)O1 + methane, C -> ethane, CC + NCC1CC(OC=O)OC1=O	44
CC(=O)OC1CC(CN)C(=O)O1 + chlorine, ClCl -> CC(=O)OC1OC(=O)C(CN)C1Cl + hydrogen chloride, Cl	-109
CC(=O)OC1CC(CN)C(=O)O1 + chlorine, ClCl -> CC(=O)OC1CC(Cl)(CN)C(=O)O1 + hydrogen chloride, Cl	-108
C#CCCC(=O)N(C)CC(=O)OC + water, O -> C#CCCC(=O)O + CNCC(=O)OC	25
C#CCCC(=O)N(C)CC(=O)OC + water, O -> C#CCCC(=O)N(C)CC(=O)O + methanol, CO	21
C#CCCC(=O)N(C)CC(=O)OC + chlorine, ClCl -> C#CCC(Cl)C(=O)N(C)CC(=O)OC + hydrogen chloride, Cl	-109
C#CCCC(=O)N(C)CC(=O)OC + hydrogen, [H][H] -> C=CCCC(=O)N(C)CC(=O)OC	-166
C#CCCC(=O)N(C)CC(=O)OC + chlorine, ClCl -> C#CCCC(=O)N(C)CC(=O)OCCl + hydrogen chloride, Cl	-111
C#CCCC(=O)N(C)CC(=O)OC + methane, C -> propyne, C#CC + CCC(=O)N(C)CC(=O)OC	10
C#CCCC(=O)N(C)CC(=O)OC + methane, C -> C#CCCC + COC(=O)CN(C)C=O	30
NC(O)=CC(=O)Cc1cccs1 + hydrogen cyanide, C#N -> N#CC(O)(C=C(N)O)Cc1cccs1	29
NC(O)=CC(=O)Cc1cccs1 + chlorine, ClCl -> NC(O)=CC(=O)Cc1cc(Cl)cs1 + hydrogen chloride, Cl	-112
NC(O)=CC(=O)Cc1cccs1 + nitric acid, O[N+](=O)[O-] -> NC(O)=CC(=O)Cc1cc([N+](=O)[O-])cs1 + water, O	-123
NC(O)=CC(=O)Cc1cccs1 + bromine, BrBr -> NC(O)(Br)C(Br)C(=O)Cc1cccs1	-25
NC(O)=CC(=O)Cc1cccs1 + water, O -> NC(O)(O)CC(=O)Cc1cccs1	11
NC(O)=CC(=O)Cc1cccs1 + methylamine, CN -> CN=C(C=C(N)O)Cc1cccs1 + water, O	9
NC(O)=CC(=O)Cc1cccs1 + hydrogen, [H][H] -> NC(O)=CC(O)Cc1cccs1	7
NC(O)=CC(=O)Cc1cccs1 + water, O -> NC(O)C(O)C(=O)Cc1cccs1	54
CS(=O)(=O)c1nncs1 + chlorine, ClCl -> CS(=O)(=O)c1nnc(Cl)s1 + hydrogen chloride, Cl	-104
CS(=O)(=O)c1nncs1 + nitric acid, O[N+](=O)[O-] -> CS(=O)(=O)c1nnc([N+](=O)[O-])s1 + water, O	-75
CS(=O)(=O)c1nncs1 + chlorine, ClCl -> O=S(=O)(CCl)c1nncs1 + hydrogen chloride, Cl	-93
C=CCSC=CC(F)F + bromine, BrBr -> C=CCSC(Br)C(Br)C(F)F	-95
C=CCSC=CC(F)F + 1,3-butadiene, C=CC=C -> C=CCSC1CC=CCC1C(F)F	-165
C=CCSC=CC(F)F + water, O -> OCCCSC=CC(F)F	-32
C=CCSC=CC(F)F + hydrogen bromide, Br -> FC(F)C=CSCCCBr	-73
C=CCSC=CC(F)F + hydrogen, [H][H] -> C=CCSCCC(F)F	-126
C=CCSC=CC(F)F + chlorine, ClCl -> C=CCSC=CC(F)(F)Cl + hydrogen chloride, Cl	-124
C=CCSC=CC(F)F + hydrogen chloride, Cl -> C=CCSC(Cl)CC(F)F	-57
C=CCSC=CC(F)F + hydrogen bromide, Br -> C=CCSCC(Br)C(F)F	-62
C1CCC2COCCCC2NC1 + chlorine, ClCl -> ClC1COCC2CCCCNC2C1 + hydrogen chloride, Cl	-132
C1CCC2COCCCC2NC1 + chlorine, ClCl -> ClC1CCC2NCCCCC2CO1 + hydrogen chloride, Cl	-146
c1ccc(-c2cc(-c3ccccc3)on2)cc1 + nitric acid, O[N+](=O)[O-] -> O=[N+]([O-])c1ccccc1-c1cc(-c2ccccc2)no1 + water, O	-100
c1ccc(-c2cc(-c3ccccc3)on2)cc1 + nitric acid, O[N+](=O)[O-] -> O=[N+]([O-])c1c(-c2ccccc2)noc1-c1ccccc1 + water, O	-85
c1ccc(-c2cc(-c3ccccc3)on2)cc1 + chlorine, ClCl -> Clc1c(-c2ccccc2)noc1-c1ccccc1 + hydrogen chloride, Cl	-100
c1ccc(-c2cc(-c3ccccc3)on2)cc1 + chlorine, ClCl -> Clc1cccc(-c2cc(-c3ccccc3)no2)c1 + hydrogen chloride, Cl	-121